Calculated enthalpies of isomers (isolated molecules, 298.15 K, ±1.2 kJ/mol):

C16H29F3N2O2S

isomer: relative enthalpy (kJ/mol)
CN(C)[C@@]1(C(F)(F)F)SCNC[C@]1(C(=O)O)C(C)(C)CC(C)(C)C: 0
CN(C)[C@@]1(C(F)(F)F)SCNC[C@@]1(C(=O)O)C(C)(C)CC(C)(C)C: 12

C8H13NO2

CCC(=O)/C=C/CNC(C)=O: 1
CCC(=O)/C=C\CNC(C)=O: 0